**Electron affinities of radicals, calculated (isolated molecules, 298.15 K, from a machine-learned potential, ±0.5 kcal/mol)**

radical,anion,electron affinity (kcal/mol)
CN(C)CN(C)C(=O)[CH]N,CN(C)CN(C)C(=O)[CH-]N,22.1
CN(C)CN(C)C(=O)C[NH],CN(C)CN(C)C(=O)C[NH-],27.5
CC(C)c1ccc([NH])cc1,CC(C)c1ccc([NH-])cc1,36.0
CN(C)C(=O)[CH]P(C)C,CN(C)C(=O)[CH-]P(C)C,43.2
[O]CC1C=CC1,[O-]CC1C=CC1,43.6
N#Cc1ccccc1S(=O)(=O)[C]1CNCO1,N#Cc1ccccc1S(=O)(=O)[C-]1CNCO1,45.4
C#CCOc1cccc([O])c1,C#CCOc1cccc([O-])c1,54.8
[CH2]C(=O)Oc1ncccc1C=O,[CH2-]C(=O)Oc1ncccc1C=O,59.9
COCC(=O)C=C([O])F,COCC(=O)C=C([O-])F,76.5
[C]#CCOc1cccc(O)c1,[C-]#CCOc1cccc(O)c1,80.4